Computed electron affinities of radicals (gas phase, 298.15 K, ±2 kJ/mol):

| radical | anion | electron affinity (kJ/mol) |
| --- | --- | --- |
| CN(C)C1CCN(C[NH])CC1 | CN(C)C1CCN(C[NH-])CC1 | 104 |